Computed vibrations (gas phase, harmonic)

**C[C@@H](C[N+](=O)[O-])OC(=O)C[Si](C)(C)C, C8H17NO4Si**

Harmonic vibrations (cm^-1): 20, 34, 53, 62, 68, 97, 126, 146, 154, 166, 169, 180, 184, 204, 221, 228, 240, 255, 318, 387, 419, 478, 502, 557, 620, 646, 681, 687, 700, 712, 726, 740, 748, 803, 819, 852, 871, 878, 894, 917, 940, 963, 1000, 1104, 1129, 1147, 1167, 1186, 1261, 1276, 1291, 1297, 1303, 1321, 1393, 1400, 1417, 1419, 1452, 1455, 1458, 1460, 1468, 1471, 1472, 1476, 1496, 1512, 1616, 1787, 3027, 3028, 3030, 3047, 3068, 3098, 3107, 3110, 3112, 3113, 3114, 3116, 3124, 3129, 3135, 3150, 3174
Zero-point energy: 660 kJ/mol
Entropy at 298.15 K (vibrations below 60 cm^-1 counted as 60): 574.2 J/(mol K)
Rotational constants (GHz): 0.831, 0.436, 0.343

**C[C@@H](C[N+](=O)[O-])OC(=O)Cc1cccs1, C9H11NO4S**

Harmonic vibrations (cm^-1): 14, 19, 30, 41, 62, 98, 144, 176, 198, 231, 246, 266, 327, 400, 422, 487, 495, 515, 546, 580, 625, 641, 700, 710, 756, 793, 808, 838, 856, 873, 902, 916, 936, 955, 961, 1008, 1062, 1082, 1098, 1137, 1142, 1186, 1208, 1250, 1270, 1301, 1333, 1341, 1375, 1389, 1398, 1420, 1433, 1474, 1480, 1481, 1495, 1507, 1579, 1609, 1800, 3057, 3073, 3080, 3116, 3141, 3143, 3148, 3195, 3211, 3227, 3254
Zero-point energy: 521 kJ/mol
Entropy at 298.15 K (vibrations below 60 cm^-1 counted as 60): 515.2 J/(mol K)
Rotational constants (GHz): 1.197, 0.280, 0.260

**C[C@@H](C[SiH3])OC(=O)CBr, C5H11BrO2Si**

Harmonic vibrations (cm^-1): 34, 37, 52, 89, 127, 150, 192, 212, 256, 303, 382, 427, 462, 535, 571, 612, 677, 778, 789, 828, 858, 912, 934, 947, 965, 975, 989, 1053, 1082, 1133, 1173, 1225, 1240, 1254, 1322, 1382, 1395, 1428, 1456, 1472, 1494, 1508, 1790, 2249, 2250, 2262, 3036, 3048, 3079, 3094, 3126, 3129, 3136, 3209
Zero-point energy: 401 kJ/mol
Entropy at 298.15 K (vibrations below 60 cm^-1 counted as 60): 460.3 J/(mol K)
Rotational constants (GHz): 1.681, 0.389, 0.366